**Conformers (calculated, isolated molecules, atoms numbered as in the SMILES, hydrogens last, ±0.4 kJ/mol)**

C=C[C@@]12CCC[C@H]1NC[C@H]2CCn1ccnc1

conformer: shape | energy above the lowest (kJ/mol)
1: C1-C2-C3-C4 18°; C9-C10-C11-C12 -179°; C10-C11-C12-N13 59°; C11-C12-N13-C14 57° | 0.00
2: C1-C2-C3-C4 11°; C9-C10-C11-C12 -177°; C10-C11-C12-N13 61°; C11-C12-N13-C14 60° | 2.61
3: C1-C2-C3-C4 18°; C9-C10-C11-C12 -178°; C10-C11-C12-N13 62°; C11-C12-N13-C14 -117° | 2.67
4: C1-C2-C3-C4 17°; C9-C10-C11-C12 -180°; C10-C11-C12-N13 180°; C11-C12-N13-C14 76° | 4.14
5: C1-C2-C3-C4 20°; C9-C10-C11-C12 -81°; C10-C11-C12-N13 59°; C11-C12-N13-C14 66° | 4.80

COC(=O)C1CCN(C#N)CC1

1: C1-O2-C3-O4 1°; O2-C3-C5-C6 -172° | 0.00
2: C1-O2-C3-O4 -1°; O2-C3-C5-C6 172° | 0.77
3: C1-O2-C3-O4 0°; O2-C3-C5-C6 -179° | 1.60
4: C1-O2-C3-O4 0°; O2-C3-C5-C6 62° | 3.42
5: C1-O2-C3-O4 0°; O2-C3-C5-C6 -1° | 3.43

CC(C)[C@@H]1CCC=C[C@@H]1[N+](=O)[O-]

1: C1-C2-C4-C5 -177°; C8-C9-N10-O11 114° | 0.00
2: C1-C2-C4-C5 41°; C8-C9-N10-O11 135° | 3.64
3: C1-C2-C4-C5 -163°; C8-C9-N10-O11 -20° | 11.06
4: C1-C2-C4-C5 -153°; C8-C9-N10-O11 161° | 19.31

CC(=O)c1ccncc1S[C@@]1(CCO)CCCNC1

1: C1-C2-C4-C5 108°; C8-C9-S10-C11 85°; C9-S10-C11-C12 69°; S10-C11-C12-C13 65°; C11-C12-C13-O14 -173°; S10 on C11 axial; C12 on C11 equatorial; hydrogen bond O14-H···O3 2.08 Å | 0.00
2: C1-C2-C4-C5 -131°; C8-C9-S10-C11 -89°; C9-S10-C11-C12 66°; S10-C11-C12-C13 63°; C11-C12-C13-O14 -171°; S10 on C11 axial; C12 on C11 equatorial | 8.91
3: C1-C2-C4-C5 100°; C8-C9-S10-C11 79°; C9-S10-C11-C12 73°; S10-C11-C12-C13 -85°; C11-C12-C13-O14 167°; S10 on C11 axial; C12 on C11 equatorial; hydrogen bond O14-H···O3 2.09 Å | 9.31
4: C1-C2-C4-C5 127°; C8-C9-S10-C11 89°; C9-S10-C11-C12 -178°; S10-C11-C12-C13 75°; C11-C12-C13-O14 -173°; S10 on C11 equatorial; C12 on C11 axial | 15.36
5: C1-C2-C4-C5 97°; C8-C9-S10-C11 69°; C9-S10-C11-C12 -116°; S10-C11-C12-C13 66°; C11-C12-C13-O14 180°; S10 on C11 axial; C12 on C11 equatorial | 20.56

CCO[C@@]12SCC[C@@H]1C[C@H](C(=O)[C@@]13CCN[C@@H]1CC3)S2

1: C1-C2-O3-C4 -179°; C2-O3-C4-S5 60°; C9-C10-C11-O12 5°; C10-C11-C13-C14 -27° | 0.00
2: C1-C2-O3-C4 180°; C2-O3-C4-S5 60°; C9-C10-C11-O12 -5°; C10-C11-C13-C14 -119° | 11.56
3: C1-C2-O3-C4 177°; C2-O3-C4-S5 59°; C9-C10-C11-O12 144°; C10-C11-C13-C14 97° | 17.35
4: C1-C2-O3-C4 177°; C2-O3-C4-S5 64°; C9-C10-C11-O12 13°; C10-C11-C13-C14 100° | 18.25
5: C1-C2-O3-C4 63°; C2-O3-C4-S5 40°; C9-C10-C11-O12 -24°; C10-C11-C13-C14 -75° | 21.04

CCO[C@@]12SCC[C@@H]1C[C@H](C(=O)[C@@]13CCN[C@H]1CC3)S2

1: C1-C2-O3-C4 177°; C2-O3-C4-S5 58°; C9-C10-C11-O12 -34°; C10-C11-C13-C14 71°; hydrogen bond N16-H···O12 2.28 Å | 0.00
2: C1-C2-O3-C4 -177°; C2-O3-C4-S5 65°; C9-C10-C11-O12 14°; C10-C11-C13-C14 113°; hydrogen bond N16-H···O12 2.17 Å | 0.74
3: C1-C2-O3-C4 176°; C2-O3-C4-S5 64°; C9-C10-C11-O12 -38°; C10-C11-C13-C14 73°; hydrogen bond N16-H···O12 2.26 Å | 3.26
4: C1-C2-O3-C4 179°; C2-O3-C4-S5 60°; C9-C10-C11-O12 166°; C10-C11-C13-C14 82°; hydrogen bond N16-H···O12 2.18 Å | 7.72
5: C1-C2-O3-C4 178°; C2-O3-C4-S5 59°; C9-C10-C11-O12 -31°; C10-C11-C13-C14 -135° | 11.26